# Bond dissociation enthalpies, calculated (isolated molecules, 298.15 K, ±2 kJ/mol)

## COC(=O)c1cccc(NCNC(C)=O)c1

bond: radicals formed; bond dissociation enthalpy (kJ/mol)
C-H: COC(=O)c1[c]ccc(NCNC(C)=O)c1 + [H]; 484.3
C-H: COC(=O)c1c[c]cc(NCNC(C)=O)c1 + [H]; 472.0
C-H: COC(=O)c1[c]c(NCNC(C)=O)ccc1 + [H]; 469.9
C-H: COC(=O)c1cc[c]c(NCNC(C)=O)c1 + [H]; 469.0
N-H: COC(=O)c1cccc(NC[N]C(C)=O)c1 + [H]; 453.9
C-C: CO[C]=O + CC(=O)NCNc1c[c]ccc1; 451.1
C-N: COC(=O)c1c[c]ccc1 + CC(=O)NC[NH]; 430.8
C-O: C[O] + CC(=O)NCNc1cccc([C]=O)c1; 418.1
C-H: [CH2]OC(=O)c1cccc(NCNC(C)=O)c1 + [H]; 414.5
C-H: [CH2]C(=O)NCNc1cccc(C(=O)OC)c1 + [H]; 411.5
C-N: COC(=O)c1cccc(NC[NH])c1 + C[C]=O; 410.4
C-H: COC(=O)c1cccc(N[CH]NC(C)=O)c1 + [H]; 391.6
N-H: COC(=O)c1cccc([N]CNC(C)=O)c1 + [H]; 382.1
C-N: [CH2]Nc1cccc(C(=O)OC)c1 + CC([NH])=O; 378.3
C-C: COC(=O)c1cccc(NCN[C]=O)c1 + [CH3]; 373.8
C-O: [CH3] + CC(=O)NCNc1cccc(C([O])=O)c1; 363.4
C-N: COC(=O)c1cccc([NH])c1 + [CH2]NC(C)=O; 298.8

## COC(=O)c1cccc(NCS(C)(=O)=O)c1

C-H: COC(=O)c1[c]ccc(NCS(C)(=O)=O)c1 + [H]; 478.0
C-H: COC(=O)c1c[c]cc(NCS(C)(=O)=O)c1 + [H]; 472.1
C-H: COC(=O)c1[c]c(NCS(C)(=O)=O)ccc1 + [H]; 470.4
C-H: COC(=O)c1cc[c]c(NCS(C)(=O)=O)c1 + [H]; 468.9
C-C: CO[C]=O + CS(=O)(=O)CNc1c[c]ccc1; 449.3
C-H: [CH2]S(=O)(=O)CNc1cccc(C(=O)OC)c1 + [H]; 436.6
C-N: COC(=O)c1c[c]ccc1 + CS(=O)(=O)C[NH]; 425.3
C-O: C[O] + CS(=O)(=O)CNc1cccc([C]=O)c1; 420.3
C-H: [CH2]OC(=O)c1cccc(NCS(C)(=O)=O)c1 + [H]; 412.6
N-H: COC(=O)c1cccc([N]CS(C)(=O)=O)c1 + [H]; 373.4
C-O: [CH3] + CS(=O)(=O)CNc1cccc(C([O])=O)c1; 366.4
C-H: COC(=O)c1cccc(N[CH]S(C)(=O)=O)c1 + [H]; 366.2
C-N: COC(=O)c1cccc([NH])c1 + [CH2]S(C)(=O)=O; 321.0
C-S: COC(=O)c1cccc(NC[S](=O)=O)c1 + [CH3]; 285.7
C-S: [CH2]Nc1cccc(C(=O)OC)c1 + C[S](=O)=O; 262.7

## COC(=O)c1cccc(NCS)c1

C-H: COC(=O)c1[c]ccc(NCS)c1 + [H]; 480.1
C-H: COC(=O)c1[c]c(NCS)ccc1 + [H]; 473.4
C-H: COC(=O)c1c[c]cc(NCS)c1 + [H]; 472.1
C-H: COC(=O)c1cc[c]c(NCS)c1 + [H]; 471.4
C-C: CO[C]=O + SCNc1c[c]ccc1; 451.9
C-N: COC(=O)c1c[c]ccc1 + [NH]CS; 424.9
C-O: C[O] + O=[C]c1cccc(NCS)c1; 421.0
C-H: [CH2]OC(=O)c1cccc(NCS)c1 + [H]; 414.6
N-H: COC(=O)c1cccc([N]CS)c1 + [H]; 378.8
C-H: COC(=O)c1cccc(N[CH]S)c1 + [H]; 373.9
S-H: COC(=O)c1cccc(NC[S])c1 + [H]; 368.2
C-O: [CH3] + [O]C(=O)c1cccc(NCS)c1; 366.6
C-N: COC(=O)c1cccc([NH])c1 + [CH2]S; 289.3
C-S: [CH2]Nc1cccc(C(=O)OC)c1 + [SH]; 280.8

## COC(=O)c1cccc(NCSC)c1

C-H: COC(=O)c1[c]ccc(NCSC)c1 + [H]; 479.6
C-H: COC(=O)c1[c]c(NCSC)ccc1 + [H]; 475.3
C-H: COC(=O)c1cc[c]c(NCSC)c1 + [H]; 473.1
C-H: COC(=O)c1c[c]cc(NCSC)c1 + [H]; 471.7
C-C: CO[C]=O + CSCNc1c[c]ccc1; 451.2
C-N: COC(=O)c1c[c]ccc1 + CSC[NH]; 421.6
C-O: C[O] + CSCNc1cccc([C]=O)c1; 419.3
C-H: [CH2]OC(=O)c1cccc(NCSC)c1 + [H]; 414.3
C-H: [CH2]SCNc1cccc(C(=O)OC)c1 + [H]; 391.9
N-H: COC(=O)c1cccc([N]CSC)c1 + [H]; 373.6
C-H: COC(=O)c1cccc(N[CH]SC)c1 + [H]; 368.3
C-O: [CH3] + CSCNc1cccc(C([O])=O)c1; 364.3
C-S: COC(=O)c1cccc(NC[S])c1 + [CH3]; 308.4
C-N: COC(=O)c1cccc([NH])c1 + [CH2]SC; 279.7
C-S: [CH2]Nc1cccc(C(=O)OC)c1 + C[S]; 270.2

## COC(=O)c1cccc(NCc2ccccc2)c1

C-H: COC(=O)c1[c]ccc(NCc2ccccc2)c1 + [H]; 479.1
C-H: COC(=O)c1[c]c(NCc2ccccc2)ccc1 + [H]; 474.3
C-H: COC(=O)c1cc[c]c(NCc2ccccc2)c1 + [H]; 473.2
C-H: COC(=O)c1cccc(NCc2cc[c]cc2)c1 + [H]; 472.4
C-H: COC(=O)c1c[c]cc(NCc2ccccc2)c1 + [H]; 470.7
C-H: COC(=O)c1cccc(NCc2[c]cccc2)c1 + [H]; 470.5
C-H: COC(=O)c1cccc(NCc2c[c]ccc2)c1 + [H]; 470.4
C-C: CO[C]=O + [c]1cccc(NCc2ccccc2)c1; 451.2
C-N: COC(=O)c1c[c]ccc1 + [NH]Cc1ccccc1; 425.6
C-O: C[O] + O=[C]c1cccc(NCc2ccccc2)c1; 419.3
C-H: [CH2]OC(=O)c1cccc(NCc2ccccc2)c1 + [H]; 414.9
C-C: [CH2]Nc1cccc(C(=O)OC)c1 + [c]1ccccc1; 392.7
N-H: COC(=O)c1cccc([N]Cc2ccccc2)c1 + [H]; 377.1
C-O: [CH3] + [O]C(=O)c1cccc(NCc2ccccc2)c1; 363.7
C-H: COC(=O)c1cccc(N[CH]c2ccccc2)c1 + [H]; 335.6
C-N: COC(=O)c1cccc([NH])c1 + [CH2]c1ccccc1; 259.2

## COCNc1cccc(C(C)(C)C)c1

C-H: COCNc1[c]ccc(C(C)(C)C)c1 + [H]; 473.8
C-H: COCNc1cc[c]c(C(C)(C)C)c1 + [H]; 469.6
C-H: COCNc1c[c]cc(C(C)(C)C)c1 + [H]; 469.1
C-H: COCNc1[c]c(C(C)(C)C)ccc1 + [H]; 468.1
C-H: [CH2]C(C)(C)c1cccc(NCOC)c1 + [H]; 427.3
C-N: COC[NH] + CC(C)(C)c1c[c]ccc1; 425.1
C-C: COCNc1c[c]ccc1 + C[C](C)C; 411.0
C-H: [CH2]OCNc1cccc(C(C)(C)C)c1 + [H]; 404.3
C-H: CO[CH]Nc1cccc(C(C)(C)C)c1 + [H]; 391.9
N-H: COC[N]c1cccc(C(C)(C)C)c1 + [H]; 376.2
C-O: [CH3] + CC(C)(C)c1cccc(NC[O])c1; 354.2
C-O: C[O] + [CH2]Nc1cccc(C(C)(C)C)c1; 339.1
C-C: COCNc1cccc([C](C)C)c1 + [CH3]; 318.1
C-N: [CH2]OC + CC(C)(C)c1cccc([NH])c1; 308.9

## COCNc1cccc(C(C)=O)c1

C-H: COCNc1[c]ccc(C(C)=O)c1 + [H]; 474.0
C-H: COCNc1cc[c]c(C(C)=O)c1 + [H]; 472.1
C-H: COCNc1[c]c(C(C)=O)ccc1 + [H]; 471.2
C-H: COCNc1c[c]cc(C(C)=O)c1 + [H]; 471.0
C-N: COC[NH] + CC(=O)c1c[c]ccc1; 428.6
C-C: COCNc1c[c]ccc1 + C[C]=O; 411.1
C-H: [CH2]OCNc1cccc(C(C)=O)c1 + [H]; 405.9
C-H: [CH2]C(=O)c1cccc(NCOC)c1 + [H]; 404.0
C-H: CO[CH]Nc1cccc(C(C)=O)c1 + [H]; 392.2
N-H: COC[N]c1cccc(C(C)=O)c1 + [H]; 380.7
C-C: COCNc1cccc([C]=O)c1 + [CH3]; 355.8
C-O: [CH3] + CC(=O)c1cccc(NC[O])c1; 355.2
C-O: C[O] + [CH2]Nc1cccc(C(C)=O)c1; 339.1
C-N: [CH2]OC + CC(=O)c1cccc([NH])c1; 313.8

## COCNc1cccc(C(N)=O)c1

C-H: COCNc1[c]ccc(C(N)=O)c1 + [H]; 474.5
C-H: COCNc1c[c]cc(C(N)=O)c1 + [H]; 471.0
C-H: COCNc1cc[c]c(C(N)=O)c1 + [H]; 467.8
C-H: COCNc1[c]c(C(N)=O)ccc1 + [H]; 466.6
N-H: COCNc1cccc(C([NH])=O)c1 + [H]; 462.4
C-N: COC[NH] + NC(=O)c1c[c]ccc1; 429.6
C-C: COCNc1c[c]ccc1 + N[C]=O; 422.7
C-N: COCNc1cccc([C]=O)c1 + [NH2]; 410.7
C-H: [CH2]OCNc1cccc(C(N)=O)c1 + [H]; 405.4
C-H: CO[CH]Nc1cccc(C(N)=O)c1 + [H]; 392.0
N-H: COC[N]c1cccc(C(N)=O)c1 + [H]; 381.1
C-O: [CH3] + NC(=O)c1cccc(NC[O])c1; 355.2
C-O: C[O] + [CH2]Nc1cccc(C(N)=O)c1; 339.0
C-N: [CH2]OC + [NH]c1cccc(C(N)=O)c1; 313.7